# Deprotonation enthalpies (computed, isolated molecules, 298.15 K, from a machine-learned potential, ±0.4 kcal/mol)

## O=CCC(O)c1ccc(F)cc1

| ion formed | atom | deprotonation enthalpy (kcal/mol) |
| --- | --- | --- |
| O=C[CH-]C(O)c1ccc(F)cc1 | C | 348.1 |
| O=CCC([O-])c1ccc(F)cc1 | O | 358.0 |

## COC(=O)C(O)Cl

| ion formed | atom | deprotonation enthalpy (kcal/mol) |
| --- | --- | --- |
| COC(=O)[C-](O)Cl | C | 367.9 |

## CS(=O)(=O)C(O)Cl

| ion formed | atom | deprotonation enthalpy (kcal/mol) |
| --- | --- | --- |
| [CH2-]S(=O)(=O)C(O)Cl | C | 351.9 |
| CS(=O)(=O)[C-](O)Cl | C | 359.5 |